Geometry and vibrations (calculated, gas phase, Å, at the energy minimum)

**N=C(Cl)CC=O, C3H4ClNO**

10
N=C(Cl)CC=O
N 0.9025 1.6428 -0.6140
C 0.7442 0.4049 -0.4856
Cl 2.0700 -0.7519 -0.4354
C -0.6010 -0.2322 -0.3566
C -0.9025 -0.6791 1.0562
O -0.1895 -0.4660 2.0012
H 1.8830 1.9038 -0.6722
H -1.3620 0.4929 -0.6491
H -0.6870 -1.0968 -1.0165
H -1.8578 -1.2185 1.1721

Frequencies (harmonic, cm-1): 69, 136, 151, 341, 437, 479, 597, 730, 802, 882, 918, 1036, 1059, 1209, 1269, 1345, 1417, 1449, 1723, 1790, 2947, 3057, 3109, 3505
Zero-point energy: 1.888 eV
Entropy at 298.15 K (vibrations below 60 cm^-1 counted as 60): 339.7 J/(mol K)
Rotational constants (GHz): 4.195, 2.230, 1.807

**O=C(OC1CCC1)c1ccccc1, C11H12O2**

25
O=C(OC1CCC1)c1ccccc1
O -0.2290 -0.1277 -1.9454
C -0.3414 -0.2051 -0.7460
O 0.7066 -0.3125 0.0878
C 1.9820 -0.3293 -0.5541
C 2.5530 0.9920 -1.0805
C 3.9227 0.5277 -0.5293
C 3.1604 -0.4379 0.4107
C -1.6425 -0.1919 -0.0263
C -2.8053 -0.0770 -0.7864
C -4.0438 -0.0619 -0.1599
C -4.1230 -0.1611 1.2262
C -2.9629 -0.2757 1.9852
C -1.7210 -0.2916 1.3621
H 1.9859 -1.1016 -1.3210
H 2.4478 1.1990 -2.1405
H 2.1600 1.8244 -0.4977
H 4.4927 -0.0136 -1.2815
H 4.5601 1.2758 -0.0678
H 3.5745 -1.4234 0.6057
H 2.9138 0.0524 1.3512
H -2.7172 -0.0022 -1.8604
H -4.9450 0.0267 -0.7493
H -5.0875 -0.1501 1.7137
H -3.0256 -0.3538 3.0612
H -0.8153 -0.3817 1.9423

Frequencies (harmonic, cm-1): 37, 53, 75, 94, 161, 184, 247, 299, 375, 411, 432, 458, 503, 625, 632, 693, 699, 722, 778, 790, 821, 867, 868, 925, 927, 959, 960, 975, 1001, 1014, 1018, 1046, 1091, 1092, 1103, 1153, 1166, 1175, 1194, 1197, 1251, 1253, 1260, 1276, 1302, 1315, 1336, 1349, 1404, 1481, 1485, 1494, 1520, 1530, 1633, 1652, 1772, 3073, 3076, 3081, 3096, 3134, 3144, 3154, 3184, 3195, 3205, 3214, 3221
Zero-point energy: 5.636 eV
Entropy at 298.15 K (vibrations below 60 cm^-1 counted as 60): 442.5 J/(mol K)
Rotational constants (GHz): 2.424, 0.389, 0.347

**COC(=O)c1cnnc2ncnnc12, C7H5N5O2**

19
COC(=O)c1cnnc2ncnnc12
C 2.5254 2.1323 -0.7986
O 1.6464 1.0645 -0.4112
C 0.6584 0.8266 -1.2650
O 0.4924 1.3905 -2.3155
C -0.2226 -0.2898 -0.8009
C -0.6372 -1.2284 -1.7102
N -1.4127 -2.3069 -1.4007
N -1.8286 -2.4958 -0.1871
C -1.4869 -1.5842 0.7702
N -1.9675 -1.8123 2.0143
C -1.6370 -0.9060 2.8928
N -0.9034 0.2367 2.6773
N -0.4319 0.4613 1.4972
C -0.6902 -0.4608 0.5170
H 3.2449 2.2147 0.0063
H 3.0161 1.8909 -1.7373
H 1.9611 3.0535 -0.9109
H -0.3507 -1.1582 -2.7489
H -1.9759 -1.0286 3.9113

Frequencies (harmonic, cm-1): 35, 78, 93, 142, 156, 177, 219, 280, 325, 352, 412, 470, 481, 545, 562, 614, 666, 696, 775, 803, 858, 872, 914, 954, 962, 973, 1000, 1070, 1129, 1149, 1184, 1216, 1248, 1274, 1297, 1352, 1353, 1450, 1476, 1493, 1498, 1505, 1565, 1585, 1614, 1788, 3072, 3157, 3192, 3214, 3219
Zero-point energy: 3.503 eV
Entropy at 298.15 K (vibrations below 60 cm^-1 counted as 60): 439.3 J/(mol K)
Rotational constants (GHz): 1.214, 0.592, 0.415

**C=CN1CCCC1, C6H11N**

18
C=CN1CCCC1
C -1.3991 2.2221 -0.8883
C -1.1213 0.9322 -1.1391
N -0.1640 0.1722 -0.5178
C -0.2431 -1.2781 -0.5183
C 1.0195 -1.6646 0.2346
C 1.0796 -0.6035 1.3371
C 0.4896 0.6571 0.6874
H -2.1441 2.7281 -1.4805
H -0.8826 2.7879 -0.1280
H -1.6559 0.4071 -1.9215
H -0.2741 -1.6558 -1.5396
H -1.1333 -1.6429 0.0122
H 1.8787 -1.5737 -0.4294
H 0.9869 -2.6794 0.6246
H 2.0859 -0.4417 1.7161
H 0.4551 -0.9117 2.1754
H -0.2307 1.1515 1.3485
H 1.2528 1.3933 0.4266

Frequencies (harmonic, cm-1): 79, 107, 233, 250, 265, 490, 585, 615, 695, 794, 811, 855, 905, 928, 950, 983, 995, 1033, 1074, 1147, 1191, 1207, 1235, 1254, 1273, 1318, 1328, 1343, 1354, 1384, 1404, 1473, 1495, 1506, 1525, 1541, 1680, 2964, 2996, 3046, 3063, 3064, 3088, 3117, 3128, 3166, 3175, 3266
Zero-point energy: 4.425 eV
Entropy at 298.15 K (vibrations below 60 cm^-1 counted as 60): 347.3 J/(mol K)
Rotational constants (GHz): 6.101, 1.945, 1.554